# Electron affinities of radicals, computed (isolated molecules, 298.15 K, machine-learned potential, ±0.03 eV)

| radical | anion | electron affinity (eV) |
| --- | --- | --- |
| C=C([CH]C(=O)O)COC=Cc1cccs1 | C=C([CH-]C(=O)O)COC=Cc1cccs1 | 2.159 |
| C=C(COC=Cc1cccs1)CC([O])=O | C=C(COC=Cc1cccs1)CC(=O)[O-] | 3.858 |